Geometry (calculated, gas phase, Å, at the energy minimum)

Oc1cc(CCCc2cccc3cnncc23)cnn1, C15H14N4O

Rotational constants (GHz): 0.809, 0.181, 0.156

34
Oc1cc(CCCc2cccc3cnncc23)cnn1
O 1.27 0.82 4.61
C 1.35 1.54 3.47
C 0.40 1.32 2.47
C 0.52 2.07 1.32
C -0.42 1.93 0.16
C 0.28 1.61 -1.16
C 1.07 0.30 -1.14
C 0.22 -0.91 -0.84
C 0.29 -1.55 0.38
C -0.53 -2.65 0.70
C -1.44 -3.13 -0.21
C -1.53 -2.51 -1.48
C -2.42 -2.95 -2.49
N -2.52 -2.42 -3.68
N -1.71 -1.37 -4.00
C -0.86 -0.91 -3.11
C -0.71 -1.42 -1.80
C 1.60 2.97 1.29
N 2.47 3.13 2.27
N 2.35 2.39 3.38
H 2.00 1.11 5.16
H -0.39 0.60 2.61
H -1.16 1.16 0.40
H -0.97 2.87 0.05
H 0.96 2.42 -1.42
H -0.48 1.58 -1.94
H 1.57 0.17 -2.10
H 1.85 0.36 -0.38
H 1.00 -1.19 1.11
H -0.43 -3.11 1.67
H -2.07 -3.97 0.02
H -3.08 -3.79 -2.30
H -0.25 -0.08 -3.46
H 1.77 3.61 0.43

N#C[C@H](CCC(=O)O)C(=O)O, C6H7NO4

Rotational constants (GHz): 1.879, 0.631, 0.564

18
N#C[C@H](CCC(=O)O)C(=O)O
N -0.75 2.52 1.22
C -0.13 1.75 0.63
C 0.63 0.72 -0.08
C 0.42 -0.66 0.56
C -1.04 -1.07 0.65
C -1.68 -1.27 -0.69
O -1.15 -1.10 -1.76
O -2.96 -1.67 -0.57
C 2.10 1.09 -0.12
O 2.99 0.42 0.33
O 2.29 2.26 -0.75
H 0.27 0.70 -1.11
H 0.98 -1.38 -0.04
H 0.86 -0.65 1.55
H -1.14 -2.00 1.20
H -1.63 -0.33 1.20
H -3.30 -1.76 -1.47
H 3.24 2.43 -0.74

C=Cc1nc2ccc(CO)cc2[nH]1, C10H10N2O

Rotational constants (GHz): 2.273, 0.418, 0.363

23
C=Cc1nc2ccc(CO)cc2[nH]1
C 1.91 4.12 -0.16
C 1.15 3.45 -1.03
C 0.58 2.13 -0.80
N -0.15 1.50 -1.69
C -0.49 0.30 -1.08
C -1.25 -0.76 -1.56
C -1.43 -1.86 -0.73
C -0.86 -1.92 0.56
C -1.03 -3.16 1.40
O 0.17 -3.91 1.51
C -0.10 -0.87 1.04
C 0.08 0.23 0.21
N 0.75 1.42 0.36
H 2.16 3.73 0.81
H 2.30 5.09 -0.41
H 0.92 3.86 -2.00
H -1.69 -0.72 -2.55
H -2.02 -2.70 -1.07
H -1.84 -3.77 0.98
H -1.30 -2.90 2.42
H 0.51 -4.05 0.62
H 0.35 -0.92 2.03
H 1.28 1.71 1.16